## Molecules in contact, calculated (isolated molecules, best geometry found, against the relaxed molecules far apart, from a machine-learned potential, ±0.1 kcal/mol)

| pair | energy gained on contact (kcal/mol) | closest contact |
| --- | --- | --- |
| CC(C)Br with CC (ethane) | 2.0 | H···H 2.51 Å |

19
CC(C)Br and CC, energy gained on contact 2.0 kcal/mol
C 2.637 -0.984 -0.888
C 1.237 -0.515 -0.564
C 0.919 0.853 -1.125
Br -0.050 -1.815 -1.282
H 2.827 -1.975 -0.484
H 2.789 -1.014 -1.966
H 3.358 -0.286 -0.457
H 1.052 -0.546 0.507
H 1.042 0.859 -2.207
H 1.607 1.583 -0.696
H -0.098 1.154 -0.888
C -2.721 0.466 0.754
C -1.608 0.208 1.758
H -2.375 0.308 -0.267
H -3.561 -0.207 0.921
H -3.095 1.486 0.830
H -1.960 0.335 2.781
H -0.775 0.897 1.611
H -1.224 -0.807 1.661